## Computed reaction thermochemistry (gas phase, 298.15 K, ±3 kJ/mol)

| reaction | reaction enthalpy (kJ/mol) | ΔG (kJ/mol) | log10 K |
| --- | --- | --- | --- |
| NS(=O)(=O)CC1CC1 + ClCl ⇌ NS(=O)(=O)C(Cl)C1CC1 + Cl | -108.6 | -105.5 | 18.5 |
| NS(=O)(=O)CC1CC1 + ClCl ⇌ NS(=O)(=O)CC1(Cl)CC1 + Cl | -116.1 | -111.0 | 19.5 |
| CC(=O)NN1CC(CN)CC1=O + O ⇌ CC(=O)O + NCC1CC(=O)N(N)C1 | 8.4 | 1.8 | -0.3 |
| CC(=O)NN1CC(CN)CC1=O + C ⇌ CC(=O)NN1CC(C)CC1=O + CN | 19.5 | 11.7 | -2.1 |
| C#Cc1cnc(C(=O)OC)nc1 + ClCl ⇌ C#Cc1cnc(C(=O)OC)nc1Cl + Cl | -123.5 | -120.8 | 21.2 |
| C#Cc1cnc(C(=O)OC)nc1 + ClCl ⇌ C#Cc1cnc(C(=O)OCCl)nc1 + Cl | -110.2 | -108.5 | 19.0 |
| CC(=O)NC1COC([N+](=O)[O-])C1 + O ⇌ CC(=O)O + NC1COC([N+](=O)[O-])C1 | 26.6 | 21.1 | -3.7 |
| CC(=O)NC1COC([N+](=O)[O-])C1 + 3 [H][H] ⇌ CC(=O)NC1COC(N)C1 + 2 O | -445.1 | -431.2 | 75.5 |
| O=C(C=CC(O)[SiH3])c1ccccc1 + O ⇌ OC([SiH3])C=CC(O)(O)c1ccccc1 | -4.6 | 44.3 | -7.8 |
| O=C(C=CC(O)[SiH3])c1ccccc1 + ClCl ⇌ O=C(C=CC(O)[SiH3])c1ccc(Cl)cc1 + Cl | -122.1 | -120.1 | 21.0 |
| NC(=O)C(CC1CO1)=NO + [H][H] ⇌ NC(=O)C(CC1CO1)NO | -58.6 | -16.8 | 2.9 |
| NC(=O)C(CC1CO1)=NO + O ⇌ N + O=C(O)C(CC1CO1)=NO | 20.9 | 22.7 | -4.0 |